Computed bonds broken and formed (isolated molecules, 298.15 K, bond dissociation enthalpies in kcal/mol, ±0.5 kcal/mol)

C#CCC=NCC=O + hydrogen chloride, Cl -> C#CCC=NC(Cl)C=O + hydrogen, [H][H]
Broken: C-H in C#CCC=NCC=O 80.9, Cl-H in hydrogen chloride, Cl 103.0
Formed: C-Cl in C#CCC=NC(Cl)C=O 63.6, H-H in hydrogen, [H][H] 104.1
ΔH = 183.9 - 167.7 = 16.2 kcal/mol